## Bond lengths and angles, computed (gas phase, atoms numbered as in the SMILES, hydrogens last)

### C=C[C@H](OC/C=C/C1CC1)C1CC1

| bond | length (Å) |
| --- | --- |
| C1=C2 | 1.332 |
| C2-C3 | 1.500 |
| C3-O4 | 1.424 |
| O4-C5 | 1.424 |
| C5-C6 | 1.495 |
| C6=C7 | 1.335 |
| C7-C8 | 1.471 |
| C8-C9 | 1.510 |
| C9-C10 | 1.497 |
| C3-C11 | 1.500 |
| C11-C12 | 1.499 |
| C12-C13 | 1.505 |
| C10-C8 | 1.509 |
| C13-C11 | 1.500 |
| C1-H14 | 1.083 |
| C1-H15 | 1.080 |
| C2-H16 | 1.085 |
| C3-H17 | 1.098 |
| C5-H18 | 1.094 |
| C5-H19 | 1.089 |
| C6-H20 | 1.086 |
| C7-H21 | 1.088 |
| C8-H22 | 1.081 |
| C9-H23 | 1.080 |
| C9-H24 | 1.079 |
| C10-H25 | 1.080 |
| C10-H26 | 1.079 |
| C11-H27 | 1.082 |
| C12-H28 | 1.080 |
| C12-H29 | 1.079 |
| C13-H30 | 1.081 |
| C13-H31 | 1.079 |

| angle | value (degrees) |
| --- | --- |
| C1-C2-C3 | 123.7 |
| C2-C3-O4 | 110.9 |
| C2-C3-C11 | 111.6 |
| O4-C3-C11 | 106.9 |
| C3-O4-C5 | 113.6 |
| O4-C5-C6 | 112.3 |
| C5-C6-C7 | 123.4 |
| C6-C7-C8 | 125.1 |
| C7-C8-C9 | 118.8 |
| C7-C8-C10 | 118.9 |
| C9-C8-C10 | 59.4 |
| C8-C9-C10 | 60.2 |
| C9-C10-C8 | 60.3 |
| C3-C11-C12 | 118.5 |

### C=C[C@H](OC/C=C\C1CC1)C1CC1

| bond | length (Å) |
| --- | --- |
| C1=C2 | 1.332 |
| C2-C3 | 1.501 |
| C3-O4 | 1.422 |
| O4-C5 | 1.424 |
| C5-C6 | 1.497 |
| C6=C7 | 1.338 |
| C7-C8 | 1.472 |
| C8-C9 | 1.511 |
| C9-C10 | 1.497 |
| C3-C11 | 1.510 |
| C11-C12 | 1.501 |
| C12-C13 | 1.507 |
| C10-C8 | 1.510 |
| C13-C11 | 1.499 |
| C1-H14 | 1.081 |
| C1-H15 | 1.083 |
| C2-H16 | 1.085 |
| C3-H17 | 1.097 |
| C5-H18 | 1.089 |
| C5-H19 | 1.092 |
| C6-H20 | 1.084 |
| C7-H21 | 1.087 |
| C8-H22 | 1.079 |
| C9-H23 | 1.080 |
| C9-H24 | 1.079 |
| C10-H25 | 1.080 |
| C10-H26 | 1.079 |
| C11-H27 | 1.082 |
| C12-H28 | 1.079 |
| C12-H29 | 1.079 |
| C13-H30 | 1.079 |
| C13-H31 | 1.079 |

| angle | value (degrees) |
| --- | --- |
| C1-C2-C3 | 123.8 |
| C2-C3-O4 | 110.7 |
| C2-C3-C11 | 110.6 |
| O4-C3-C11 | 107.7 |
| C3-O4-C5 | 113.5 |
| O4-C5-C6 | 112.0 |
| C5-C6-C7 | 126.3 |
| C6-C7-C8 | 127.3 |
| C7-C8-C9 | 118.0 |
| C7-C8-C10 | 118.5 |
| C9-C8-C10 | 59.4 |
| C8-C9-C10 | 60.2 |
| C9-C10-C8 | 60.4 |
| C3-C11-C12 | 120.4 |

### CO[C@H]1C[C@H]2NC[C@H]3NCC[C@H]3[C@@]2(C(C)C)N1

| bond | length (Å) |
| --- | --- |
| C1-O2 | 1.412 |
| O2-C3 | 1.420 |
| C3-C4 | 1.519 |
| C4-C5 | 1.526 |
| C5-N6 | 1.455 |
| N6-C7 | 1.456 |
| C7-C8 | 1.549 |
| C8-N9 | 1.464 |
| N9-C10 | 1.463 |
| C10-C11 | 1.534 |
| C11-C12 | 1.551 |
| C12-C13 | 1.551 |
| C13-C14 | 1.550 |
| C14-C15 | 1.527 |
| C14-C16 | 1.529 |
| C13-N17 | 1.481 |
| N17-C3 | 1.446 |
| C13-C5 | 1.561 |
| C12-C8 | 1.542 |
| C1-H18 | 1.091 |
| C1-H19 | 1.095 |
| C1-H20 | 1.086 |
| C3-H21 | 1.096 |
| C4-H22 | 1.087 |
| C4-H23 | 1.088 |
| C5-H24 | 1.093 |
| N6-H25 | 1.013 |
| C7-H26 | 1.094 |
| C7-H27 | 1.092 |
| C8-H28 | 1.088 |
| N9-H29 | 1.013 |
| C10-H30 | 1.099 |
| C10-H31 | 1.089 |
| C11-H32 | 1.085 |
| C11-H33 | 1.088 |
| C12-H34 | 1.092 |
| C14-H35 | 1.098 |
| C15-H36 | 1.087 |
| C15-H37 | 1.090 |
| C15-H38 | 1.092 |
| C16-H39 | 1.090 |
| C16-H40 | 1.091 |
| C16-H41 | 1.089 |
| N17-H42 | 1.008 |

| angle | value (degrees) |
| --- | --- |
| C1-O2-C3 | 112.1 |
| O2-C3-C4 | 107.1 |
| O2-C3-N17 | 112.1 |
| C4-C3-N17 | 106.2 |
| C3-C4-C5 | 104.4 |
| C4-C5-N6 | 111.2 |
| C4-C5-C13 | 104.8 |
| N6-C5-C13 | 114.6 |
| C5-N6-C7 | 110.3 |
| N6-C7-C8 | 115.9 |
| C7-C8-N9 | 114.5 |
| C7-C8-C12 | 111.6 |
| N9-C8-C12 | 101.2 |
| C8-N9-C10 | 105.1 |

### CO[C@H]1C[C@H]2NC[C@@H]3NCC[C@H]3[C@@]2(C(C)C)N1

| bond | length (Å) |
| --- | --- |
| C1-O2 | 1.412 |
| O2-C3 | 1.433 |
| C3-C4 | 1.530 |
| C4-C5 | 1.527 |
| C5-N6 | 1.466 |
| N6-C7 | 1.459 |
| C7-C8 | 1.509 |
| C8-N9 | 1.460 |
| N9-C10 | 1.477 |
| C10-C11 | 1.557 |
| C11-C12 | 1.535 |
| C12-C13 | 1.527 |
| C13-C14 | 1.557 |
| C14-C15 | 1.528 |
| C14-C16 | 1.526 |
| C13-N17 | 1.475 |
| N17-C3 | 1.434 |
| C13-C5 | 1.566 |
| C12-C8 | 1.526 |
| C1-H18 | 1.093 |
| C1-H19 | 1.086 |
| C1-H20 | 1.094 |
| C3-H21 | 1.096 |
| C4-H22 | 1.088 |
| C4-H23 | 1.089 |
| C5-H24 | 1.091 |
| N6-H25 | 1.013 |
| C7-H26 | 1.090 |
| C7-H27 | 1.096 |
| C8-H28 | 1.097 |
| N9-H29 | 1.015 |
| C10-H30 | 1.088 |
| C10-H31 | 1.090 |
| C11-H32 | 1.091 |
| C11-H33 | 1.088 |
| C12-H34 | 1.095 |
| C14-H35 | 1.095 |
| C15-H36 | 1.091 |
| C15-H37 | 1.090 |
| C15-H38 | 1.090 |
| C16-H39 | 1.091 |
| C16-H40 | 1.087 |
| C16-H41 | 1.090 |
| N17-H42 | 1.008 |

| angle | value (degrees) |
| --- | --- |
| C1-O2-C3 | 112.5 |
| O2-C3-C4 | 112.5 |
| O2-C3-N17 | 109.3 |
| C4-C3-N17 | 104.2 |
| C3-C4-C5 | 102.9 |
| C4-C5-N6 | 107.2 |
| C4-C5-C13 | 101.6 |
| N6-C5-C13 | 117.3 |
| C5-N6-C7 | 115.8 |
| N6-C7-C8 | 109.4 |
| C7-C8-N9 | 117.3 |
| C7-C8-C12 | 109.3 |
| N9-C8-C12 | 104.7 |
| C8-N9-C10 | 103.5 |